## Electron affinities of radicals (computed, gas phase, 298.15 K, machine-learned potential, ±2 kJ/mol)

radical: anion, electron affinity (kJ/mol)
[C]#Cc1ccccc1N: [C-]#Cc1ccccc1N, 292.2
C#Cc1ccccc1[NH]: C#Cc1ccccc1[NH-], 187.5